Deprotonation enthalpies (calculated, gas phase, 298.15 K, ±1.9 kJ/mol):

**CC(CO)c1nnsn1**

ion formed: atom | deprotonation enthalpy (kJ/mol)
- CC(C[O-])c1nnsn1: O | 1529.8

**NC1CCOCC1**

- [NH-]C1CCOCC1: N | 1638.3

**COCCO**

- COCC[O-]: O | 1570.6

**C#CCC1C=CCC=C1**

- [C-]#CCC1C=CCC=C1: C | 1582.3